Heats of reaction (calculated, gas phase, 298.15 K, ±0.7 kcal/mol):

reaction	type	reaction enthalpy (kcal/mol)
CCc1cncc(C2CC2)c1 + chlorine, ClCl = CCc1cc(C2CC2)cnc1Cl + hydrogen chloride, Cl	chlorination of the aromatic ring	-31.5
CCc1cncc(C2CC2)c1 + chlorine, ClCl = CC(Cl)c1cncc(C2CC2)c1 + hydrogen chloride, Cl	chlorination of a saturated carbon	-29.6
CCc1cncc(C2CC2)c1 + nitric acid, O[N+](=O)[O-] = CCc1cc(C2CC2)cnc1[N+](=O)[O-] + water, O	nitration of the aromatic ring with nitric acid	-28.1
CCc1cncc(C2CC2)c1 + hydrogen, [H][H] = CCCc1cncc(CC)c1	opening of the three-membered ring with hydrogen	-35.7
CCc1cncc(C=O)c1 + hydroxylamine, NO = CCc1cncc(C=NO)c1 + water, O	oxime formation	-13.0
CCc1cncc(C=O)c1 + methane, C = formaldehyde, C=O + CCc1cncc(C)c1	exchange of groups with methane	11.7
CCc1cncc(C=O)c1 + hydrogen peroxide, OO = CCc1cncc(C(=O)O)c1 + water, O	oxidation of the C(=O)-H group with hydrogen peroxide	-87.2
CCc1cncc(C=O)c1 + chlorine, ClCl = CC(Cl)c1cncc(C=O)c1 + hydrogen chloride, Cl	chlorination of a saturated carbon	-28.9
CCc1cncc(CC)c1 + chlorine, ClCl = CCc1cnc(Cl)c(CC)c1 + hydrogen chloride, Cl	chlorination of the aromatic ring	-31.5
CCc1cncc(CC)c1 + chlorine, ClCl = CCc1cncc(CC)c1Cl + hydrogen chloride, Cl	chlorination of the aromatic ring	-30.6
CCc1cncc(CC)c1 + chlorine, ClCl = CCc1cncc(C(C)Cl)c1 + hydrogen chloride, Cl	chlorination of a saturated carbon	-29.9
CCc1cncc(CC)c1 + chlorine, ClCl = CCc1cncc(CCCl)c1 + hydrogen chloride, Cl	chlorination of a saturated carbon	-28.5
CCc1cncc(CN)c1 + chlorine, ClCl = NCc1cncc(CCCl)c1 + hydrogen chloride, Cl	chlorination of a saturated carbon	-28.6
CCc1cncc(CN)c1 + methane, C = CCc1cncc(C)c1 + methylamine, CN	exchange of groups with methane	4.1
CCc1cncc(CN)c1 + nitric acid, O[N+](=O)[O-] = CCc1cc(CN)cnc1[N+](=O)[O-] + water, O	nitration of the aromatic ring with nitric acid	-28.4
CCc1cncc(CN)c1 + chlorine, ClCl = CCc1cnc(Cl)c(CN)c1 + hydrogen chloride, Cl	chlorination of the aromatic ring	-31.6